# Calculated geometry (isolated molecules, Å, at the energy minimum)

## CN(C)CC[C@@H](O)Cl, C5H12ClNO

Rotational constants (GHz): 2.766, 1.008, 0.935

20
CN(C)CC[C@@H](O)Cl
C 1.0990 0.9786 0.7847
Cl 1.0082 -0.6328 2.9874
H 1.5287 -0.0323 -1.0744
H -1.1416 0.1420 1.1023
H 1.2804 -1.0940 0.3154
H -0.3495 0.5689 -2.4119
H -1.7039 -1.9090 -1.3346
H -1.9865 0.3875 -1.7464
H -0.3460 -2.4914 -0.3627
C 0.9183 -0.1903 -0.1731
O -1.0256 0.6949 1.9050
N -0.4859 -0.4138 -0.5356
H -0.0631 -1.8851 -2.0092
H 0.5119 1.6400 2.7687
H 0.7653 1.9128 0.3285
C -0.6551 -1.7476 -1.0937
C -0.9477 0.5854 -1.4903
H -0.8906 1.5802 -1.0549
H 2.1589 1.0861 1.0113
C 0.3248 0.8199 2.0835

## CN(C)c1c[nH]c(=O)nc1N, C6H10N4O

Rotational constants (GHz): 2.202, 0.803, 0.639

21
CN(C)c1c[nH]c(=O)nc1N
H -1.3188 -2.1847 0.6643
H -2.9084 0.6944 -0.8786
C 2.9292 0.3627 0.3484
H 3.0470 -1.4284 -0.6280
C -1.8248 0.6764 -0.9871
N 2.3786 -0.7697 -0.2673
H 0.7465 -1.8820 -0.9244
C -1.7457 -1.5501 -0.1092
N 2.0367 1.2473 0.9060
H -1.5135 -1.9813 -1.0932
C 0.7515 1.0310 0.8006
H -1.5764 0.3222 -1.9956
H -1.0324 1.5914 1.5528
H -1.4433 1.6878 -0.8712
O 4.1363 0.4906 0.3776
H 0.3153 2.5766 2.0058
H -2.8285 -1.5422 -0.0003
C 1.0425 -0.9808 -0.4097
C 0.1616 -0.0887 0.0983
N -1.2530 -0.1926 0.0421
N -0.1003 1.9202 1.3688

## O=C(CCl)OC(=O)COC(F)(F)F, C5H4ClF3O4

Rotational constants (GHz): 1.384, 0.381, 0.338

17
O=C(CCl)OC(=O)COC(F)(F)F
F 3.7454 -0.9657 0.9543
F 2.9424 -1.8909 -0.8174
C 0.3946 -1.4740 0.2960
C 2.6805 -1.0464 0.1873
C -0.3845 -0.2218 0.6201
Cl -0.5675 1.7396 -1.8298
C -1.7633 2.0479 -0.5556
H 0.4867 -1.5615 -0.7864
O -3.6014 0.6856 0.1094
O -1.6311 -0.3442 0.0705
F 2.4487 0.1432 -0.3671
H -0.1596 -2.3350 0.6609
O 1.6516 -1.4746 0.9424
H -2.5382 2.6902 -0.9556
C -2.4321 0.7796 -0.0790
H -1.2527 2.5258 0.2739
O -0.0194 0.7021 1.2760

## CO[C@@H]1CCCC[C@@H]1F, C7H13FO

Rotational constants (GHz): 2.227, 1.480, 1.097

22
CO[C@@H]1CCCC[C@@H]1F
C 0.6252 1.5307 0.2090
C 1.1432 0.3176 -0.5262
C 0.1657 -0.8460 -0.4582
H -2.2506 -0.5600 -2.6523
H 1.3388 0.9264 2.1486
C -0.5665 -0.0124 1.8000
H -0.3085 1.8435 -0.2602
H 1.3441 2.3439 0.1121
H -0.0140 2.0404 2.2048
H -0.7553 -2.0401 1.0530
H 0.8961 -1.5556 1.4276
H -0.6905 -0.2895 2.8473
O -1.0986 -0.5158 -1.0002
H 0.5867 -1.6966 -1.0068
C -0.0516 -1.2099 1.0059
F 1.3968 0.6487 -1.8585
H -0.6004 0.0320 -2.9487
C -1.2018 -0.6918 -2.4014
H -1.5496 0.2675 1.4187
H -0.8911 -1.7008 -2.6876
C 0.3838 1.1748 1.6754
H 2.0980 -0.0067 -0.1024

## CO[C@@H]1CCCC[C@H]1F, C7H13FO

Rotational constants (GHz): 2.527, 1.307, 0.925

22
CO[C@@H]1CCCC[C@H]1F
H 2.2241 1.1479 -2.0386
H 0.0274 0.0784 -2.4182
H -2.0144 0.2340 2.5747
H -2.6748 -1.4167 2.5778
H 0.8357 -1.8260 -0.1663
C -2.2773 -0.6210 1.9541
H 1.7366 2.1943 0.1892
O -1.1510 -1.1581 1.2853
H -0.6348 -1.9396 -1.1153
C 0.0964 -1.2378 -0.7163
C 1.0484 1.4817 -0.2649
H 1.2904 -1.1354 -2.5065
C 0.7803 -0.4515 -1.8280
H -3.0433 -0.3148 1.2356
H -1.4196 0.2191 -0.2256
H 2.5675 0.0276 -0.7331
F -0.2985 1.5797 1.6711
H 1.1027 0.1636 1.4524
H 0.2817 2.0576 -0.7896
C 1.7617 0.5590 -1.2468
C 0.3718 0.6866 0.8307
C -0.6110 -0.3286 0.2783

## CC(=O)OC[C@@H](C#N)CF, C6H8FNO2

Rotational constants (GHz): 1.706, 0.841, 0.675

18
CC(=O)OC[C@@H](C#N)CF
H -1.7529 0.2904 0.8122
C 0.9021 1.9991 -0.6430
H -0.8360 2.5569 0.4655
C -0.6777 -1.8270 -0.2282
C 0.4905 1.5519 1.7142
H 1.0511 -2.7441 -1.0562
H -0.1655 -3.8746 -0.4157
F 0.2639 2.2328 -1.8463
O -0.0867 -0.6322 0.0056
H 0.8858 -2.9429 0.6822
H 1.4709 2.8879 -0.3784
C -0.1599 1.7018 0.4092
H -1.4668 0.6125 -0.9048
C 0.3365 -2.9277 -0.2565
O -1.8627 -1.9455 -0.3867
C -0.9873 0.4741 0.0617
N 1.0246 1.4363 2.7326
H 1.5700 1.1502 -0.7672